## Computed conformers (isolated molecules, atoms numbered as in the SMILES, hydrogens last, ±0.4 kJ/mol)

### CN(C)C[C@@H](Br)c1ccc(C#N)cc1

{"conformer": "1", "shape": "C1-N2-C4-C5 -66°; N2-C4-C5-Br6 -175°; C4-C5-C7-C8 147°", "relative_energy_kj_per_mol": 0.00}
{"conformer": "2", "shape": "C1-N2-C4-C5 99°; N2-C4-C5-Br6 173°; C4-C5-C7-C8 -70°", "relative_energy_kj_per_mol": 0.91}
{"conformer": "3", "shape": "C1-N2-C4-C5 -172°; N2-C4-C5-Br6 58°; C4-C5-C7-C8 112°", "relative_energy_kj_per_mol": 2.60}
{"conformer": "4", "shape": "C1-N2-C4-C5 -58°; N2-C4-C5-Br6 171°; C4-C5-C7-C8 -56°", "relative_energy_kj_per_mol": 3.71}
{"conformer": "5", "shape": "C1-N2-C4-C5 -112°; N2-C4-C5-Br6 -68°; C4-C5-C7-C8 100°", "relative_energy_kj_per_mol": 5.51}

### COC(=O)c1cnc(NC(=O)c2ccccc2)[nH]1

{"conformer": "1", "shape": "C1-O2-C3-O4 0°; O2-C3-C5-C6 0°; N7-C8-N9-C10 178°; C8-N9-C10-O11 -1°; N9-C10-C12-C13 159°; hydrogen bond N18-H···O11 2.09 Å", "relative_energy_kj_per_mol": 0.00}
{"conformer": "2", "shape": "C1-O2-C3-O4 0°; O2-C3-C5-C6 180°; N7-C8-N9-C10 180°; C8-N9-C10-O11 2°; N9-C10-C12-C13 -159°; hydrogen bond N18-H···O11 2.07 Å", "relative_energy_kj_per_mol": 2.67}

### COC(CC(C)(C)C)(OC)OC

{"conformer": "1", "shape": "C1-O2-C3-C4 -178°; O2-C3-C4-C5 72°; C3-C4-C5-C6 75°; O2-C3-O9-C10 165°; O2-C3-O11-C12 61°", "relative_energy_kj_per_mol": 0.00}
{"conformer": "2", "shape": "C1-O2-C3-C4 175°; O2-C3-C4-C5 173°; C3-C4-C5-C6 50°; O2-C3-O9-C10 58°; O2-C3-O11-C12 -49°", "relative_energy_kj_per_mol": 3.34}
{"conformer": "3", "shape": "C1-O2-C3-C4 -70°; O2-C3-C4-C5 -51°; C3-C4-C5-C6 -170°; O2-C3-O9-C10 67°; O2-C3-O11-C12 -16°", "relative_energy_kj_per_mol": 6.01}
{"conformer": "4", "shape": "C1-O2-C3-C4 135°; O2-C3-C4-C5 43°; C3-C4-C5-C6 166°; O2-C3-O9-C10 -179°; O2-C3-O11-C12 52°", "relative_energy_kj_per_mol": 7.60}

### CC(C)COC(=O)CC=O

{"conformer": "1", "shape": "C1-C2-C4-O5 -177°; C2-C4-O5-C6 82°; C4-O5-C6-O7 5°; O5-C6-C8-C9 83°; C6-C8-C9-O10 -2°", "relative_energy_kj_per_mol": 0.00}
{"conformer": "2", "shape": "C1-C2-C4-O5 -179°; C2-C4-O5-C6 84°; C4-O5-C6-O7 1°; O5-C6-C8-C9 174°; C6-C8-C9-O10 -137°", "relative_energy_kj_per_mol": 1.18}
{"conformer": "3", "shape": "C1-C2-C4-O5 -175°; C2-C4-O5-C6 -179°; C4-O5-C6-O7 0°; O5-C6-C8-C9 -173°; C6-C8-C9-O10 138°", "relative_energy_kj_per_mol": 1.27}
{"conformer": "4", "shape": "C1-C2-C4-O5 -179°; C2-C4-O5-C6 84°; C4-O5-C6-O7 1°; O5-C6-C8-C9 -172°; C6-C8-C9-O10 139°", "relative_energy_kj_per_mol": 1.32}
{"conformer": "5", "shape": "C1-C2-C4-O5 173°; C2-C4-O5-C6 170°; C4-O5-C6-O7 4°; O5-C6-C8-C9 79°; C6-C8-C9-O10 0°", "relative_energy_kj_per_mol": 2.20}

### NCc1cccc(OCCc2ccccc2)c1

{"conformer": "1", "shape": "H18-N1-C2-C3 -59°; N1-C2-C3-C4 -96°; C6-C7-O8-C9 -162°; C7-O8-C9-C10 -108°; O8-C9-C10-C11 68°", "relative_energy_kj_per_mol": 0.00}
{"conformer": "2", "shape": "H18-N1-C2-C3 177°; N1-C2-C3-C4 141°; C6-C7-O8-C9 -177°; C7-O8-C9-C10 77°; O8-C9-C10-C11 -173°", "relative_energy_kj_per_mol": 0.51}
{"conformer": "3", "shape": "H18-N1-C2-C3 -59°; N1-C2-C3-C4 -99°; C6-C7-O8-C9 179°; C7-O8-C9-C10 -180°; O8-C9-C10-C11 180°", "relative_energy_kj_per_mol": 1.65}
{"conformer": "4", "shape": "H18-N1-C2-C3 65°; N1-C2-C3-C4 -143°; C6-C7-O8-C9 -178°; C7-O8-C9-C10 177°; O8-C9-C10-C11 -68°", "relative_energy_kj_per_mol": 1.71}
{"conformer": "5", "shape": "H18-N1-C2-C3 -59°; N1-C2-C3-C4 85°; C6-C7-O8-C9 -3°; C7-O8-C9-C10 -176°; O8-C9-C10-C11 66°", "relative_energy_kj_per_mol": 2.68}

### CC#CCOC(=O)/C=C/c1cccs1

{"conformer": "1", "shape": "C3-C4-O5-C6 -180°; C4-O5-C6-O7 0°; O5-C6-C8-C9 180°; C8-C9-C10-C11 180°", "relative_energy_kj_per_mol": 0.00}
{"conformer": "2", "shape": "C3-C4-O5-C6 82°; C4-O5-C6-O7 2°; O5-C6-C8-C9 -179°; C8-C9-C10-C11 -179°", "relative_energy_kj_per_mol": 0.75}
{"conformer": "3", "shape": "C3-C4-O5-C6 -81°; C4-O5-C6-O7 -2°; O5-C6-C8-C9 179°; C8-C9-C10-C11 180°", "relative_energy_kj_per_mol": 0.79}
{"conformer": "4", "shape": "C3-C4-O5-C6 80°; C4-O5-C6-O7 3°; O5-C6-C8-C9 178°; C8-C9-C10-C11 178°", "relative_energy_kj_per_mol": 0.82}
{"conformer": "5", "shape": "C3-C4-O5-C6 179°; C4-O5-C6-O7 0°; O5-C6-C8-C9 0°; C8-C9-C10-C11 -180°", "relative_energy_kj_per_mol": 2.38}